**Geometry, calculated (gas phase, Å, at the energy minimum)**

25
C8H13O3P
C -0.786 1.986 0.938
H -1.348 2.773 1.439
C 0.107 -3.527 0.959
H -1.168 1.027 1.286
P -1.064 2.139 -0.868
H -0.637 4.511 -0.759
C 0.341 -2.939 2.284
O 1.428 -3.242 1.421
C -0.107 3.668 -1.201
H 0.269 2.071 1.194
H 1.047 -1.087 0.271
O 1.457 1.136 -0.875
O -1.353 -3.087 -0.820
H 0.153 -1.882 2.433
H 0.250 -3.573 3.156
C -0.432 -2.670 -0.145
H -0.150 -4.575 0.883
H 0.239 1.051 -2.553
C -0.332 -0.476 -1.212
H -1.208 -0.776 -1.779
C 0.194 0.893 -1.467
H 2.070 0.467 -1.193
H -0.050 3.836 -2.276
H 0.899 3.613 -0.789
C 0.183 -1.337 -0.328
SMILES: CP(C)[C@@H](O)/C=C/C(=O)[C@@H]1CO1

25
C8H13O3P
C 2.896 0.063 1.935
H 3.241 -1.560 -0.785
C -2.028 -0.801 0.276
H -0.029 0.178 1.619
P 2.757 0.597 0.185
C -0.998 0.134 -0.223
H 2.075 -0.582 2.247
H -3.455 1.023 -1.221
C -3.191 -1.086 -0.622
H -3.770 -1.958 -0.346
H -1.049 0.472 -1.247
H 1.631 2.430 -1.361
C 2.327 -0.986 -0.631
H -4.903 -0.066 -1.557
H 1.620 -1.580 -0.053
H 1.172 2.236 0.976
C 1.083 1.447 0.218
O -1.991 -1.323 1.375
O -3.001 -0.886 -2.024
H 1.894 -0.771 -1.607
H 3.831 -0.483 2.057
C -0.027 0.546 0.599
C -3.849 0.020 -1.330
H 2.937 0.937 2.585
O 0.826 1.998 -1.063
SMILES: CP(C)[C@@H](O)/C=C/C(=O)[C@H]1CO1

25
C8H13O3P
O 1.824 -0.338 0.236
H 1.517 -1.478 4.090
C -0.686 -0.067 -1.652
H -1.323 0.993 -4.910
H 2.539 -0.122 3.616
H -0.970 -2.008 2.771
C -0.675 1.143 -0.820
C 1.822 -0.855 3.250
O -0.146 -1.131 -1.381
O -2.414 1.041 -3.090
H -0.139 2.346 0.765
C -0.577 -1.439 1.929
H 2.293 -1.472 2.486
H 0.056 -2.089 1.325
H -0.546 1.941 -3.533
C 0.072 1.403 0.271
H 1.870 1.341 1.327
H -1.385 1.898 -1.130
H -1.421 -1.101 1.329
C 1.125 0.620 0.978
H 1.179 -0.835 -0.294
C -1.440 0.011 -2.944
P 0.344 0.004 2.587
H -1.705 -0.952 -3.361
C -1.215 1.149 -3.846
SMILES: CP(C)[C@@H](O)/C=C\C(=O)[C@@H]1CO1